## Bond lengths and angles (computed, gas phase, atoms numbered as in the SMILES, hydrogens last)

### O=C(C[SiH3])CCCl

bond: length (Å)
O1=C2: 1.213
C2-C3: 1.501
C3-Si4: 1.885
C2-C5: 1.514
C5-C6: 1.511
C6-Cl7: 1.786
C3-H8: 1.090
C3-H9: 1.091
Si4-H10: 1.474
Si4-H11: 1.476
Si4-H12: 1.472
C5-H13: 1.092
C5-H14: 1.092
C6-H15: 1.085
C6-H16: 1.084

angle: value (degrees)
O1-C2-C3: 122.0
O1-C2-C5: 121.5
C3-C2-C5: 116.5
C2-C3-Si4: 111.1
C2-C5-C6: 111.8
C5-C6-Cl7: 110.1

### O=C1N[C@@H](C2CC2)[C@@H]1[C@@H]1CO1

bond: length (Å)
O1=C2: 1.202
C2-N3: 1.366
N3-C4: 1.469
C4-C5: 1.493
C5-C6: 1.504
C6-C7: 1.503
C4-C8: 1.555
C8-C9: 1.491
C9-C10: 1.459
C10-O11: 1.433
C8-C2: 1.544
O11-C9: 1.431
C7-C5: 1.501
N3-H12: 1.006
C4-H13: 1.093
C5-H14: 1.082
C6-H15: 1.081
C6-H16: 1.079
C7-H17: 1.078
C7-H18: 1.080
C8-H19: 1.089
C9-H20: 1.086
C10-H21: 1.082
C10-H22: 1.082

angle: value (degrees)
O1-C2-N3: 133.2
O1-C2-C8: 135.5
N3-C2-C8: 91.3
C2-N3-C4: 95.9
N3-C4-C5: 115.7
N3-C4-C8: 87.1
C5-C4-C8: 117.0
C4-C5-C6: 119.1
C4-C5-C7: 118.1
C6-C5-C7: 60.0
C5-C6-C7: 59.9
C6-C7-C5: 60.1
C4-C8-C9: 116.9
C4-C8-C2: 85.7

### O=C1N[C@@H](C2CC2)[C@H]1[C@H]1CO1

bond: length (Å)
O1=C2: 1.202
C2-N3: 1.366
N3-C4: 1.468
C4-C5: 1.494
C5-C6: 1.500
C6-C7: 1.503
C4-C8: 1.561
C8-C9: 1.492
C9-C10: 1.460
C10-O11: 1.432
C8-C2: 1.543
O11-C9: 1.430
C7-C5: 1.505
N3-H12: 1.006
C4-H13: 1.092
C5-H14: 1.082
C6-H15: 1.080
C6-H16: 1.078
C7-H17: 1.080
C7-H18: 1.079
C8-H19: 1.089
C9-H20: 1.084
C10-H21: 1.082
C10-H22: 1.081

angle: value (degrees)
O1-C2-N3: 133.2
O1-C2-C8: 135.5
N3-C2-C8: 91.3
C2-N3-C4: 96.1
N3-C4-C5: 115.5
N3-C4-C8: 86.9
C5-C4-C8: 118.4
C4-C5-C6: 118.0
C4-C5-C7: 118.6
C6-C5-C7: 60.0
C5-C6-C7: 60.2
C6-C7-C5: 59.8
C4-C8-C9: 118.2
C4-C8-C2: 85.6

### CC[C@@H]1C[C@@H]1C(C)=O

bond: length (Å)
C1-C2: 1.523
C2-C3: 1.506
C3-C4: 1.486
C4-C5: 1.510
C5-C6: 1.485
C6-C7: 1.507
C6=O8: 1.215
C5-C3: 1.530
C1-H9: 1.091
C1-H10: 1.089
C1-H11: 1.091
C2-H12: 1.092
C2-H13: 1.089
C3-H14: 1.083
C4-H15: 1.081
C4-H16: 1.079
C5-H17: 1.081
C7-H18: 1.091
C7-H19: 1.090
C7-H20: 1.085

angle: value (degrees)
C1-C2-C3: 112.2
C2-C3-C4: 121.7
C2-C3-C5: 121.3
C4-C3-C5: 60.1
C3-C4-C5: 61.4
C4-C5-C6: 118.9
C4-C5-C3: 58.5
C6-C5-C3: 119.2
C5-C6-C7: 115.8
C5-C6-O8: 122.5
C7-C6-O8: 121.7